Enthalpies of isomers, calculated (gas phase, 298.15 K)

**C9H12N2O3 (±0.6 kcal/mol)**

isomer: ΔH relative to the lowest isomer listed (kcal/mol)
NC(=O)[C@@H](O)c1cncc(CCO)c1: 11.4
NC[C@@H](O)Cc1ccc([N+](=O)[O-])cc1: 78.0
Nc1ccc(CCO)c(C(=O)O)c1N: 0.0
COc1cnc([C@@H](CO)C(C)=O)nc1: 35.2
O=C(c1ncno1)[C@@H]1CC[C@H](CO)C1: 52.4
CC(C)(C)c1cccnc1O[N+](=O)[O-]: 105.6

**C14H20N2 (±0.7 kcal/mol)**

c1ccc2c(c1)CCC[C@@H]1NCNCC[C@@H]21: 10.5
c1nncc2c1CC[C@@H]1CCCC[C@H]1CC2: 22.9
c1cc2c(cc1NC1CCCCC1)NCC2: 0.0

**C13H13NO2 (±0.7 kcal/mol)**

CC(=O)Cc1ccc(Oc2ccccc2)[nH]1: 25.9
C=C(C)[C@@H]1C(=O)NC(=O)[C@H]1c1ccccc1: 0.0
CC(=O)Oc1ccc2c(C3CC3)c[nH]c2c1: 23.3
COc1ccc(N2C[C@@H]2c2ccco2)cc1: 68.2
OC(O)(Cc1ccccc1)c1ccncc1: 9.5
COc1cccc2cccc(NC(C)=O)c12: 5.2

**C15H13ClO (±0.3 kcal/mol)**

ClCc1cccc(/C=C/Oc2ccccc2)c1: 0.5
ClCc1cccc(/C=C\Oc2ccccc2)c1: 0.0

**C7H12O5 (±0.5 kcal/mol)**

CC(=O)OC[C@@H](O)[C@H](O)C(C)=O: 12.0
COCC[C@@H](OC(C)=O)C(=O)O: 10.4
COC(=O)C[C@@H](CO)C(=O)OC: 11.3
CCCOC(=O)OCC(=O)OC: 9.6
CC(C)[C@@H](O)C(=O)OCC(=O)O: 0.0

**C5H5ClO (±0.3 kcal/mol)**

CC(=O)[C@@H]1C=C1Cl: 45.0
C#CCCC(=O)Cl: 20.6
C=C/C=C/C(=O)Cl: 3.8
ClC1C=COC=C1: 10.7
CC#CCC(=O)Cl: 19.0
O=CC=C=CCCl: 29.1
ClC#CC[C@@H]1CO1: 62.2
ClC=C=C[C@@H]1CO1: 56.3
C#CC[C@@H](Cl)C=O: 33.9
Cc1ccc(Cl)o1: 0.0
Cl[C@@H]1C=C1[C@@H]1CO1: 68.5
CC#CC(=O)CCl: 28.6

**C12H10O2 (±0.2 kcal/mol)**

C#C/C(O)=C\C(=O)Cc1ccccc1: 9.6
C#C/C(O)=C/C(=O)Cc1ccccc1: 0.0

**C8H12N2O (±0.5 kcal/mol)**

CN(C)/C=N/Cc1ccco1: 28.4
CCOc1ccnc(NC)c1: 2.8
C=C(C)[C@@H](C#N)CNC(C)=O: 0.0